Reaction energies (calculated, gas phase, 298.15 K, ±0.7 kcal/mol)

reaction,type,heat of reaction (kcal/mol)
CC(=NO)c1ccccc1 + O[N+](=O)[O-] (nitric acid) → CC(=NO)c1ccc([N+](=O)[O-])cc1 + O (water),nitration of the aromatic ring with nitric acid,-30.5
CC(=NO)c1ccccc1 + [H][H] (hydrogen) → CC(NO)c1ccccc1,hydrogenation of the C=N bond,-11.4
CC(=NO)c1ccco1 + O[N+](=O)[O-] (nitric acid) → CC(=NO)c1ccc([N+](=O)[O-])o1 + O (water),nitration of the aromatic ring with nitric acid,-25.2
CC(=NO)c1ccco1 + ClCl (chlorine) → CC(=NO)c1ccc(Cl)o1 + Cl (hydrogen chloride),chlorination of the aromatic ring,-26.6